Tautomeric equilibria, calculated (isolated molecules, 298.15 K, from a machine-learned potential, ±1.7 kJ/mol):

| tautomer A | tautomer B | ΔH (A to B) (kJ/mol) | ΔG (A to B) (kJ/mol) |
| --- | --- | --- | --- |
| NC1CC(C=O)OC1=O | NC1=C(O)OC(=CO)C1 | 116.8 | 114.5 |
| NC1CC(C=O)OC1=O | NC1=CC(=CO)OC1O | 77.6 | 76.2 |
| NC1CC(C=O)OC1=O | NC1=C(O)OC(C=O)C1 | 97.5 | 92.8 |
| NC1CC(C=O)OC1=O | N=C1CC(C=O)OC1O | 80.6 | 79.1 |
| NC1CC(CO)C(=O)O1 | NC1CC(CO)=C(O)O1 | 105.6 | 100.7 |